Geometry, calculated (gas phase, Å, at the energy minimum)

26
C7H14BNO2Si
H 1.9683 -3.3597 -0.8512
B 0.3563 0.6873 0.4599
H 0.8917 3.0728 2.3407
N -2.3042 2.4896 2.3369
Si 0.4286 -1.4669 -1.2479
C -0.1091 2.7030 2.1852
C -0.5091 1.6142 1.3434
H -1.5808 -2.8896 -1.0793
H 0.7036 -0.0190 -3.2312
H 1.0248 -2.9994 0.5952
H -1.3560 4.0328 3.4713
H 2.3885 -1.9679 0.1532
H -3.2567 2.6468 2.6061
H -1.6910 -1.8052 -2.4664
H -0.6776 -3.2470 -2.5522
O -0.2251 -0.3026 -0.2670
H -2.5722 0.8427 1.0113
C -1.2294 3.2192 2.7804
C -1.0138 -2.4422 -1.8964
H 1.7760 -1.4167 -3.3160
H 2.0533 1.5374 0.9188
O 1.7226 0.8208 0.3772
C 1.3577 -0.6652 -2.6442
C -1.8809 1.5247 1.4741
C 1.5578 -2.5510 -0.2444
H 2.1765 -0.0588 -2.2576
SMILES: C[Si](C)(C)OB(O)c1cc[nH]c1

17
C5H8O3Si
O -0.0695 3.1590 -3.6007
C 0.6021 -1.6185 0.8999
H -1.3332 -2.6446 2.5678
C -0.7471 2.3543 -1.5126
H 0.4240 -1.3871 3.6378
O -0.1455 -0.3964 0.7202
H 1.6690 -1.3975 0.8498
H 0.3822 -2.2986 0.0761
C -0.7329 1.4770 -0.4989
H -1.3614 1.6470 0.3638
H 0.8808 -3.5873 2.7562
H 0.7160 1.4365 -2.8993
C 0.0921 0.2453 -0.4388
H -1.3919 3.2220 -1.4479
C 0.0420 2.2872 -2.7641
O 0.8642 -0.1530 -1.2735
Si 0.1092 -2.3453 2.5642
SMILES: O=C/C=C\C(=O)OC[SiH3]